Computed acidities of O=c1ccoc(S)c1 (isolated molecules, 298.15 K, ±1.9 kJ/mol)

| ion formed | atom | deprotonation enthalpy (kJ/mol) |
| --- | --- | --- |
| O=c1ccoc([S-])c1 | S | 1342.0 |